**Vibrations (calculated, gas phase, harmonic)**

O=S(=O)(Nc1ccc2[nH]cnc2c1)c1ccccc1, C13H11N3O2S:

Frequencies (harmonic, cm-1): 22, 25, 41, 89, 102, 169, 189, 240, 245, 278, 317, 327, 386, 405, 407, 432, 445, 453, 479, 532, 559, 578, 618, 622, 628, 660, 685, 702, 737, 766, 771, 788, 809, 832, 863, 875, 886, 902, 947, 948, 961, 974, 996, 1013, 1015, 1046, 1098, 1105, 1119, 1143, 1166, 1176, 1197, 1207, 1226, 1277, 1297, 1314, 1325, 1346, 1352, 1391, 1428, 1436, 1481, 1495, 1516, 1529, 1534, 1631, 1637, 1640, 1676, 3187, 3193, 3197, 3198, 3204, 3211, 3215, 3225, 3253, 3562, 3682
Zero-point energy: 142.4 kcal/mol
Entropy at 298.15 K (vibrations below 60 cm^-1 counted as 60): 512.4 J/(mol K)
Rotational constants (GHz): 0.577, 0.271, 0.215

O=S(=O)(Nc1ccc2c(c1)C[C@H]1CC[C@@H]1C2)[C@H]1CCCCO1, C17H23NO3S:

Frequencies (harmonic, cm-1): 17, 22, 45, 64, 89, 93, 115, 145, 176, 200, 209, 242, 248, 264, 278, 305, 314, 334, 360, 384, 397, 438, 447, 452, 508, 519, 526, 551, 580, 600, 605, 617, 658, 685, 722, 738, 762, 786, 800, 805, 832, 848, 851, 884, 892, 904, 909, 923, 930, 941, 955, 973, 977, 981, 1008, 1042, 1064, 1077, 1091, 1116, 1135, 1137, 1140, 1152, 1164, 1171, 1177, 1192, 1202, 1204, 1214, 1238, 1247, 1256, 1261, 1265, 1276, 1281, 1284, 1294, 1301, 1303, 1308, 1331, 1345, 1347, 1363, 1369, 1374, 1390, 1405, 1412, 1421, 1426, 1482, 1487, 1489, 1490, 1492, 1502, 1509, 1511, 1532, 1534, 1621, 1658, 3004, 3013, 3019, 3024, 3048, 3049, 3058, 3059, 3060, 3065, 3071, 3072, 3072, 3094, 3110, 3119, 3124, 3130, 3132, 3160, 3170, 3224, 3557
Zero-point energy: 240.8 kcal/mol
Entropy at 298.15 K (vibrations below 60 cm^-1 counted as 60): 592.7 J/(mol K)
Rotational constants (GHz): 0.509, 0.136, 0.119

O=S(=O)(Nc1ccc2c(c1)CCCS2)c1nc(/C=N/O)n[nH]1, C12H13N5O3S2:

Frequencies (harmonic, cm-1): 15, 21, 26, 55, 68, 76, 98, 112, 128, 164, 186, 197, 232, 265, 304, 310, 314, 336, 375, 389, 402, 431, 437, 441, 451, 460, 486, 516, 520, 564, 589, 611, 628, 669, 683, 709, 722, 730, 760, 771, 833, 849, 860, 885, 904, 922, 944, 952, 973, 983, 998, 1018, 1054, 1054, 1073, 1096, 1156, 1158, 1164, 1189, 1204, 1207, 1257, 1268, 1280, 1281, 1300, 1306, 1327, 1355, 1368, 1382, 1387, 1397, 1440, 1470, 1476, 1478, 1487, 1494, 1522, 1528, 1533, 1620, 1648, 1692, 3020, 3042, 3053, 3082, 3093, 3115, 3157, 3165, 3182, 3218, 3554, 3648, 3837
Zero-point energy: 163.2 kcal/mol
Entropy at 298.15 K (vibrations below 60 cm^-1 counted as 60): 607.8 J/(mol K)
Rotational constants (GHz): 0.286, 0.191, 0.131

O=S(=O)(Nc1ccc2c(c1)CCCS2)c1nc(/C=N\O)n[nH]1, C12H13N5O3S2:

Frequencies (harmonic, cm-1): 8, 18, 28, 57, 73, 77, 96, 113, 132, 182, 213, 217, 243, 270, 303, 317, 335, 351, 373, 380, 418, 433, 444, 452, 512, 528, 541, 565, 571, 610, 626, 656, 668, 680, 683, 709, 723, 728, 766, 772, 834, 854, 876, 882, 883, 907, 913, 945, 972, 973, 984, 1018, 1054, 1061, 1073, 1097, 1157, 1159, 1166, 1189, 1205, 1208, 1256, 1280, 1282, 1300, 1306, 1324, 1327, 1355, 1370, 1383, 1389, 1442, 1459, 1471, 1477, 1480, 1488, 1494, 1521, 1522, 1566, 1620, 1648, 1648, 3020, 3044, 3054, 3078, 3095, 3116, 3164, 3182, 3212, 3219, 3516, 3561, 3639
Zero-point energy: 163.8 kcal/mol
Entropy at 298.15 K (vibrations below 60 cm^-1 counted as 60): 597.6 J/(mol K)
Rotational constants (GHz): 0.331, 0.195, 0.146

O=S(=O)(Nc1ccc2c(c1)CSCC2)C1CCCC1, C14H19NO2S2:

Frequencies (harmonic, cm-1): 17, 27, 45, 53, 73, 102, 111, 157, 209, 227, 240, 263, 273, 292, 307, 345, 348, 384, 401, 446, 453, 517, 524, 540, 572, 575, 616, 628, 639, 697, 716, 722, 741, 765, 792, 828, 844, 852, 886, 897, 909, 924, 932, 937, 941, 954, 963, 989, 996, 1037, 1038, 1054, 1103, 1141, 1154, 1168, 1179, 1192, 1200, 1202, 1216, 1231, 1242, 1254, 1264, 1265, 1295, 1304, 1305, 1328, 1329, 1336, 1354, 1356, 1363, 1366, 1384, 1427, 1461, 1471, 1479, 1484, 1492, 1497, 1499, 1518, 1544, 1629, 1661, 3026, 3032, 3042, 3042, 3050, 3056, 3064, 3068, 3087, 3106, 3107, 3112, 3116, 3116, 3125, 3165, 3182, 3202, 3578
Zero-point energy: 198.4 kcal/mol
Entropy at 298.15 K (vibrations below 60 cm^-1 counted as 60): 564.2 J/(mol K)
Rotational constants (GHz): 0.633, 0.159, 0.158

O=S(=O)(Nc1ccc2c(c1)OCN2)c1conn1, C9H8N4O4S:

Frequencies (harmonic, cm-1): 20, 32, 50, 79, 105, 157, 164, 185, 260, 264, 292, 346, 347, 390, 417, 440, 462, 529, 536, 575, 589, 605, 625, 649, 666, 705, 712, 724, 774, 806, 827, 850, 882, 886, 921, 944, 949, 968, 984, 1018, 1062, 1116, 1138, 1144, 1157, 1189, 1213, 1239, 1263, 1278, 1293, 1316, 1339, 1399, 1409, 1434, 1446, 1456, 1494, 1530, 1539, 1576, 1654, 1666, 3052, 3156, 3188, 3211, 3232, 3297, 3523, 3563
Zero-point energy: 114.8 kcal/mol
Entropy at 298.15 K (vibrations below 60 cm^-1 counted as 60): 508.7 J/(mol K)
Rotational constants (GHz): 0.696, 0.262, 0.231